Computed conformers (gas phase, atoms numbered as in the SMILES, hydrogens last, ±0.004 eV):

NC(=O)c1ccc(-c2ccccc2)s1

| conformer | shape | ΔE (eV) |
| --- | --- | --- |
| 1 | H15-N1-C2-O3 163°; N1-C2-C4-C5 -6°; C6-C7-C8-C9 -151° | 0.000 |
| 2 | H15-N1-C2-O3 -161°; N1-C2-C4-C5 -170°; C6-C7-C8-C9 -151° | 0.003 |

NC(=O)c1ccc(Br)s1

| conformer | shape | ΔE (eV) |
| --- | --- | --- |
| 1 | H10-N1-C2-O3 9°; N1-C2-C4-C5 -8° | 0.000 |
| 2 | H10-N1-C2-O3 0°; N1-C2-C4-C5 180° | 0.015 |